## Computed tautomers (isolated molecules, 298.15 K, machine-learned potential, ±0.6 kcal/mol)

tautomer A: tautomer B | ΔH (A to B) (kcal/mol) | ΔG (A to B) (kcal/mol) | B at equilibrium (%)
CC(C)C=CCC(=O)CC1CC1: CC(C)CC=CC(=O)CC1CC1 | -1.6 | -1.3 | 91
CC(C)CC=CC(O)=CC1CC1: CC(C)CC=CC(=O)CC1CC1 | -6.9 | -7.1 | >99
CC(C)C=CC=C(O)CC1CC1: CC(C)CC=CC(=O)CC1CC1 | -7.6 | -8.0 | >99
CC(C)C=CCC(O)=CC1CC1: CC(C)CC=CC(=O)CC1CC1 | -10.7 | -10.8 | >99
CC(O)=NC1CCc2n[nH]nc2CCO1: CC(=O)NC1CCc2nn[nH]c2CCO1 | -6.9 | -7.8 | >99
CC(O)=NC1CCc2nn[nH]c2CCO1: CC(=O)NC1CCc2nn[nH]c2CCO1 | -12.3 | -13.3 | >99
C=C(O)NC1CCc2nn[nH]c2CCO1: CC(=O)NC1CCc2nn[nH]c2CCO1 | -23.6 | -24.5 | >99
C=C(O)NC1CCc2[nH]nnc2CCO1: CC(=O)NC1CCc2nn[nH]c2CCO1 | -25.1 | -25.6 | >99